Electron affinities of radicals, calculated (isolated molecules, 298.15 K, ±0.5 kcal/mol):

radical,anion,electron affinity (kcal/mol)
[NH]Cc1c[nH]c(C(N)=O)n1,[NH-]Cc1c[nH]c(C(N)=O)n1,25.6
NCC1=C[N]C(C(N)=O)=N1,NCc1c[n-]c(C(N)=O)n1,73.4
[NH]C(=O)c1nc(CN)c[nH]1,[NH-]C(=O)c1nc(CN)c[nH]1,75.1